Conformers, calculated (gas phase, atoms numbered as in the SMILES, hydrogens last, machine-learned potential, ±0.1 kcal/mol)

Cc1ccc(C=C=CS(C)(=O)=O)cc1

conformer,shape,relative energy (kcal/mol)
1,C4-C5-C6-C7 -180°; C7-C8-S9-C10 2°,0.00
2,C4-C5-C6-C7 176°; C7-C8-S9-C10 101°,0.20
3,C4-C5-C6-C7 -1°; C7-C8-S9-C10 -102°,0.23
4,C4-C5-C6-C7 13°; C7-C8-S9-C10 -43°,0.47
5,C4-C5-C6-C7 4°; C7-C8-S9-C10 -46°,0.50

Cc1ccc(C=C=CS)cc1

conformer,shape,relative energy (kcal/mol)
1,C4-C5-C6-C7 -2°; C7-C8-S9-H19 -2°,0.00
2,C4-C5-C6-C7 -1°; C7-C8-S9-H19 1°,0.00
3,C4-C5-C6-C7 -1°; C7-C8-S9-H19 154°,0.65
4,C4-C5-C6-C7 3°; C7-C8-S9-H19 -156°,0.66